**Bond lengths and angles, calculated (isolated molecules, atoms numbered as in the SMILES, hydrogens last)**

C[S@@](=O)C(=N)CCN

bond: length (Å)
- C1-S2: 1.801
- S2=O3: 1.484
- S2-C4: 1.839
- C4=N5: 1.260
- C4-C6: 1.497
- C6-C7: 1.521
- C7-N8: 1.458

angle: value (degrees)
- C1-S2-O3: 106.8
- C1-S2-C4: 95.7
- O3-S2-C4: 103.4
- S2-C4-N5: 116.4
- S2-C4-C6: 118.0
- N5-C4-C6: 125.4
- C4-C6-C7: 112.8
- C6-C7-N8: 110.1

C[S@@](=O)C(=N)Cc1ccc([N+](=O)[O-])cc1

bond: length (Å)
- C1-S2: 1.803
- S2=O3: 1.483
- S2-C4: 1.837
- C4=N5: 1.260
- C4-C6: 1.500
- C6-C7: 1.512
- C7:C8: 1.396
- C8:C9: 1.386
- C9:C10: 1.387
- C10-N11: 1.469
- N11=O12: 1.222
- N11-O13: 1.222
- C10:C14: 1.384
- C14:C15: 1.389
- C15:C7: 1.393

angle: value (degrees)
- C1-S2-O3: 106.5
- C1-S2-C4: 95.2
- O3-S2-C4: 103.3
- S2-C4-N5: 117.4
- S2-C4-C6: 118.2
- N5-C4-C6: 124.1
- C4-C6-C7: 111.0
- C6-C7-C8: 119.8
- C6-C7-C15: 120.8
- C8-C7-C15: 119.4
- C7-C8-C9: 120.6
- C8-C9-C10: 118.5
- C9-C10-N11: 118.9
- C9-C10-C14: 122.3

C[S@@](=O)C(=N)Cc1ccncc1

bond: length (Å)
- C1-S2: 1.801
- S2=O3: 1.482
- S2-C4: 1.834
- C4=N5: 1.260
- C4-C6: 1.501
- C6-C7: 1.511
- C7:C8: 1.390
- C8:C9: 1.391
- C9:N10: 1.334
- N10:C11: 1.337
- C11:C12: 1.389
- C12:C7: 1.392

angle: value (degrees)
- C1-S2-O3: 107.0
- C1-S2-C4: 95.9
- O3-S2-C4: 103.5
- S2-C4-N5: 117.3
- S2-C4-C6: 118.5
- N5-C4-C6: 124.1
- C4-C6-C7: 112.8
- C6-C7-C8: 121.1
- C6-C7-C12: 121.3
- C8-C7-C12: 117.5
- C7-C8-C9: 119.2
- C8-C9-N10: 123.8
- C9-N10-C11: 116.6
- N10-C11-C12: 124.0

C[S@@](=O)CC(=N)C(C)(C)C

bond: length (Å)
- C1-S2: 1.792
- S2=O3: 1.482
- S2-C4: 1.828
- C4-C5: 1.508
- C5=N6: 1.276
- C5-C7: 1.526
- C7-C8: 1.534
- C7-C9: 1.525
- C7-C10: 1.533

angle: value (degrees)
- C1-S2-O3: 106.9
- C1-S2-C4: 96.5
- O3-S2-C4: 106.0
- S2-C4-C5: 111.3
- C4-C5-N6: 116.4
- C4-C5-C7: 117.5
- N6-C5-C7: 126.1
- C5-C7-C8: 108.7
- C5-C7-C9: 111.3
- C5-C7-C10: 109.6
- C8-C7-C9: 108.7
- C8-C7-C10: 109.5
- C9-C7-C10: 108.9